Conformers of O/C=C/C=C/C=C/c1ccccc1 (calculated, gas phase, atoms numbered as in the SMILES, hydrogens last, machine-learned potential, ±0.1 kcal/mol)

conformer	shape	energy above the lowest (kcal/mol)
1	H14-O1-C2-C3 1°; C2-C3-C4-C5 180°; C4-C5-C6-C7 -180°; C6-C7-C8-C9 177°	0.00
2	H14-O1-C2-C3 178°; C2-C3-C4-C5 180°; C4-C5-C6-C7 -180°; C6-C7-C8-C9 3°	1.00
3	H14-O1-C2-C3 -3°; C2-C3-C4-C5 -32°; C4-C5-C6-C7 -180°; C6-C7-C8-C9 -1°	3.14
4	H14-O1-C2-C3 0°; C2-C3-C4-C5 -179°; C4-C5-C6-C7 26°; C6-C7-C8-C9 -168°	3.31
5	H14-O1-C2-C3 172°; C2-C3-C4-C5 -32°; C4-C5-C6-C7 180°; C6-C7-C8-C9 -2°	4.12